Proton affinities (computed, gas phase, 298.15 K, ±0.02 eV):

**CC(C)(C)c1ccc(CN)nc1**

ion formed: atom | proton affinity (eV)
CC(C)(C)c1ccc(CN)[nH+]c1: N | 10.364
CC(C)(C)c1ccc(C[NH3+])nc1: N | 10.023

**CC(C)(C)c1ccc(Cc2ccccc2)nc1**

CC(C)(C)c1ccc(Cc2ccccc2)[nH+]c1: N | 10.276

**CC(C)(C)c1ccc(Cl)cn1**

CC(C)(C)c1ccc(Cl)c[nH+]1: N | 9.717

**CC(C)(C)c1ccc(F)cn1**

CC(C)(C)c1ccc(F)c[nH+]1: N | 9.691

**CC(C)(C)c1ccc(N)cn1**

CC(C)(C)c1ccc(N)c[nH+]1: N | 10.154
CC(C)(C)c1ccc([NH3+])cn1: N | 9.000

**CC(C)(C)c1ccc(S(C)(=O)=O)nc1**

CC(C)(C)c1ccc(S(C)(=O)=O)[nH+]c1: N | 9.579
CC(C)(C)c1ccc(S(C)(=O)=[OH+])nc1: O | 8.900

**CC(C)(C)c1ccc(S)cn1**

CC(C)(C)c1ccc(S)c[nH+]1: N | 9.897
CC(C)(C)c1ccc([SH2+])cn1: S | 8.115

**CC(C)(C)c1ccc(S)nc1**

CC(C)(C)c1ccc(S)[nH+]c1: N | 9.783
CC(C)(C)c1ccc([SH2+])nc1: S | 8.296